Tautomeric equilibria, computed (isolated molecules, 298.15 K, from a machine-learned potential, ±0.5 kcal/mol):

tautomer A,tautomer B,ΔH (A to B) (kcal/mol),ΔG (A to B) (kcal/mol)
CC(C)(C)c1nc2cc(Br)ccc2[nH]1,CC(C)(C)c1nc2ccc(Br)cc2[nH]1,-0.1,-0.1
C=C(O)Nc1ccnc(O)n1,CC(=O)Nc1ccnc(O)n1,-20.4,-21.4
CC(=O)Nc1ccnc(=O)[nH]1,CC(=O)Nc1ccnc(O)n1,-6.8,-6.6
CC(=O)N=c1cc[nH]c(O)n1,CC(=O)Nc1ccnc(O)n1,-20.3,-20.0
C=C(O)N=c1ccnc(O)[nH]1,CC(=O)Nc1ccnc(O)n1,-32.2,-33.2
O=C(O)c1cccc(NC(O)=CBr)c1,O=C(CBr)Nc1cccc(C(=O)O)c1,-23.0,-23.3
O=C(O)c1cccc(N=C(O)CBr)c1,O=C(CBr)Nc1cccc(C(=O)O)c1,-13.3,-13.4
NCc1cccc(C(=O)NC=CO)c1,NCc1cccc(C(=O)NCC=O)c1,-4.4,-5.4
NCc1cccc(C(O)=NCC=O)c1,NCc1cccc(C(=O)NCC=O)c1,-14.7,-15.3
NCc1cccc(C(O)=NC=CO)c1,NCc1cccc(C(=O)NCC=O)c1,-16.3,-16.9
C=C(O)CNC(=O)OCSC,CSCOC(=O)NCC(C)=O,-10.5,-11.5
CSCOC(=O)NC=C(C)O,CSCOC(=O)NCC(C)=O,-7.2,-8.2
C=C(O)CN=C(O)OCSC,CSCOC(=O)NCC(C)=O,-30.4,-31.0
CSCOC(O)=NCC(C)=O,CSCOC(=O)NCC(C)=O,-18.9,-19.9
NC(O)=CN=CCCO,NC(=O)CN=CCCO,-17.4,-17.5
N=C(O)CN=CCCO,NC(=O)CN=CCCO,-14.8,-14.3
C=C(O)c1cocc1O,CC(=O)c1cocc1O,-16.4,-16.9
CC(=O)C1=COCC1=O,CC(=O)c1cocc1O,0.2,0.5
C=C(O)C1=COCC1=O,CC(=O)c1cocc1O,-10.6,-10.9
O=C(O)c1noc(=O)[nH]1,O=C(O)c1noc(O)n1,9.8,9.7
O=C(O)c1nc(=O)o[nH]1,O=C(O)c1noc(O)n1,-3.0,-3.0
C=C(O)c1cccc(C=CC=O)c1,CC(=O)c1cccc(C=CC=O)c1,-11.9,-12.2
C=C(O)OCC(=O)C=CCCN,CC(=O)OCC(=O)C=CCCN,-23.0,-25.4
CC(=O)OCC(=O)CC=CCN,CC(=O)OCC(=O)C=CCCN,-2.4,-2.2
CC(=O)OC=C(O)CC=CCN,CC(=O)OCC(=O)C=CCCN,-11.3,-10.8
C=C(O)OCC(=O)CC=CCN,CC(=O)OCC(=O)C=CCCN,-29.2,-29.8
C=C(O)Nc1cccc2ccc([N+](=O)[O-])cc12,CC(=O)Nc1cccc2ccc([N+](=O)[O-])cc12,-23.1,-24.0
CC(O)=Nc1cccc2ccc([N+](=O)[O-])cc12,CC(=O)Nc1cccc2ccc([N+](=O)[O-])cc12,-7.8,-8.4